# Proton affinities, calculated (isolated molecules, 298.15 K, ±0.02 eV)

## C=CC(=CCN)C1CC1

{"ion_formed": "C=CC(=CC[NH3+])C1CC1", "atom": "N", "proton_affinity_ev": 9.646}

## C=CC=C(c1ccncc1)C1CC1

{"ion_formed": "C=CC=C(c1cc[nH+]cc1)C1CC1", "atom": "N", "proton_affinity_ev": 10.050}

## C=CCC(=CO)C1CC1

{"ion_formed": "C=CCC(=C[OH2+])C1CC1", "atom": "O", "proton_affinity_ev": 8.238}